A relaxed molecule: calculated positions (Å); atoms in the order of the SMILES, hydrogens last

atom x y z
C1 1.958 -0.897 0.474
C2 0.674 -0.115 0.518
O3 0.357 0.552 1.490
N4 -0.109 -0.225 -0.603
C5 -1.359 0.356 -0.863
S6 -2.104 0.059 -2.299
N7 -1.809 1.118 0.142
Br8 -3.405 1.996 0.055
H9 2.754 -0.269 0.863
H10 2.213 -1.239 -0.525
H11 1.857 -1.758 1.132
H12 0.215 -0.793 -1.369
H13 -1.244 1.215 0.984

Bonds of each atom but hydrogen, with their lengths:
C1: C2 1.504, H9 1.086, H10 1.086, H11 1.088
C2: C1 1.504, O3 1.221, N4 1.372
O3: C2 1.221
N4: C2 1.372, C5 1.403, H12 1.007
C5: N4 1.403, S6 1.645, N7 1.339
S6: C5 1.645
N7: C5 1.339, Br8 1.824, H13 1.019
Br8: N7 1.824

Double bonds: C2=O3, C5=S6

SMILES: CC(=O)NC(=S)NBr